Heats of reaction (calculated, gas phase, 298.15 K, ±3 kJ/mol)

| reaction | ΔH (kJ/mol) |
| --- | --- |
| C[Si](C)(C)C(c1ccccc1)[N+](=O)[O-] + ClCl (chlorine) -> C[Si](C)(C)C(Cl)(c1ccccc1)[N+](=O)[O-] + Cl (hydrogen chloride) | -100.8 |
| C=CC=C(C(=O)c1ccccc1)C1CCC1 + O (water) -> C=CC=C(C1CCC1)C(O)(O)c1ccccc1 | -1.5 |
| CC(=O)OC1CCCCN1 + O (water) -> CC(=O)O (acetic acid) + OC1CCCCN1 | 21.0 |
| C1=CC(C2CC2)CC1 + Cl (hydrogen chloride) -> ClC1CCC(C2CC2)C1 | -61.0 |
| O=C(c1cnnnc1)C1CCCC1 + CO (methanol) -> COC(O)(c1cnnnc1)C1CCCC1 | -38.5 |
| C=CC(O)SC=CC#CC + BrBr (bromine) -> CC#CC=CSC(O)C(Br)CBr | -116.3 |